## Computed tautomers (isolated molecules, 298.15 K, machine-learned potential, ±1.5 kJ/mol)

tautomer A,tautomer B,ΔH (A to B) (kJ/mol),ΔG (A to B) (kJ/mol)
C=CC=C(N)CCC,C=CCC(=N)CCC,9,9
C=CCC(N)=CCC,C=CCC(=N)CCC,-8,-8